**Calculated geometry of CC(C)c1ccc(N)nc1, C8H12N2 (gas phase, Å, at the energy minimum)**

Rotational constants (GHz): 3.405, 0.752, 0.709

22
C8H12N2
H -1.382 3.108 1.162
H 1.423 1.012 -1.664
C 0.062 0.274 -0.186
C -0.813 1.501 -0.178
H -2.705 0.495 0.153
H -2.857 2.075 -0.611
H 2.265 -3.863 -0.114
C 1.175 0.185 -1.008
H 0.243 2.474 1.452
C -2.251 1.170 -0.574
H -1.170 1.551 1.960
H -0.406 2.188 -0.925
N 2.641 -2.956 -0.328
H 3.219 -2.942 -1.151
H -1.044 -0.837 1.300
C -0.776 2.202 1.179
H -2.289 0.688 -1.550
C 1.740 -1.905 -0.286
C 0.645 -1.929 0.591
N 2.000 -0.868 -1.074
H 0.472 -2.790 1.223
C -0.192 -0.834 0.631